**Electron affinities of radicals (computed, isolated molecules, 298.15 K, ±0.5 kcal/mol)**

| radical | anion | electron affinity (kcal/mol) |
| --- | --- | --- |
| [C]#CCC(Cl)CC#CC | [C-]#CCC(Cl)CC#CC | 75.8 |
| [C]#CCC(F)Cl | [C-]#CCC(F)Cl | 76.2 |
| [C]#CCC(Cl)P(C)C | [C-]#CCC(Cl)P(C)C | 76.4 |
| C=CCC(Cl)CC([O])=O | C=CCC(Cl)CC(=O)[O-] | 88.0 |